# Conformers (computed, isolated molecules, atoms numbered as in the SMILES, hydrogens last, ±0.4 kJ/mol)

## C[S@](=O)/C=C/[C@H](O)[C@H]1CO1

conformer	shape	energy above the lowest (kJ/mol)
1	C1-S2-C4-C5 118°; C4-C5-C6-O7 4°; C5-C6-O7-H17 -165°; C5-C6-C8-C9 89°; hydrogen bond O7-H···O10 2.19 Å	0.0
2	C1-S2-C4-C5 120°; C4-C5-C6-O7 -130°; C5-C6-O7-H17 -161°; C5-C6-C8-C9 85°; hydrogen bond O7-H···O10 2.16 Å	7.2
3	C1-S2-C4-C5 -121°; C4-C5-C6-O7 0°; C5-C6-O7-H17 -166°; C5-C6-C8-C9 89°; hydrogen bond O7-H···O10 2.21 Å	11.3
4	C1-S2-C4-C5 -120°; C4-C5-C6-O7 -132°; C5-C6-O7-H17 -160°; C5-C6-C8-C9 85°; hydrogen bond O7-H···O10 2.16 Å	12.0

## C[S@](=O)/C=C/[C@@H](O)[C@H]1CO1

conformer	shape	energy above the lowest (kJ/mol)
1	C1-S2-C4-C5 120°; C4-C5-C6-O7 -1°; C5-C6-O7-H17 178°; C5-C6-C8-C9 101°	0.0
2	C1-S2-C4-C5 117°; C4-C5-C6-O7 118°; C5-C6-O7-H17 77°; C5-C6-C8-C9 -153°; hydrogen bond O7-H···O10 2.21 Å	5.9
3	C1-S2-C4-C5 115°; C4-C5-C6-O7 124°; C5-C6-O7-H17 171°; C5-C6-C8-C9 107°	8.4
4	C1-S2-C4-C5 -121°; C4-C5-C6-O7 -3°; C5-C6-O7-H17 176°; C5-C6-C8-C9 100°	10.2

## C[S@](=O)/C=C/[C@@H](O)[C@@H]1CO1

conformer	shape	energy above the lowest (kJ/mol)
1	C1-S2-C4-C5 120°; C4-C5-C6-O7 0°; C5-C6-O7-H17 166°; C5-C6-C8-C9 -90°; hydrogen bond O7-H···O10 2.20 Å	0.0
2	C1-S2-C4-C5 117°; C4-C5-C6-O7 129°; C5-C6-O7-H17 161°; C5-C6-C8-C9 -85°; hydrogen bond O7-H···O10 2.16 Å	6.1
3	C1-S2-C4-C5 -124°; C4-C5-C6-O7 -5°; C5-C6-O7-H17 162°; C5-C6-C8-C9 -87°; hydrogen bond O7-H···O10 2.15 Å	9.1

## C[S@](=O)/C=C/[C@@H](O)C=O

conformer	shape	energy above the lowest (kJ/mol)
1	C1-S2-C4-C5 119°; C4-C5-C6-O7 -2°; C5-C6-O7-H16 126°; C5-C6-C8-O9 -126°; hydrogen bond O7-H···O9 2.04 Å	0.0
2	C1-S2-C4-C5 116°; C4-C5-C6-O7 129°; C5-C6-O7-H16 123°; C5-C6-C8-O9 -123°; hydrogen bond O7-H···O9 2.04 Å	7.6
3	C1-S2-C4-C5 -123°; C4-C5-C6-O7 -6°; C5-C6-O7-H16 124°; C5-C6-C8-O9 -126°; hydrogen bond O7-H···O9 2.03 Å	11.8

17
C[S@](=O)/C=C/[C@@H](O)C=O conformer 1, 0.0 kJ/mol
C -0.635 1.836 2.243
S -0.889 2.190 0.498
O -2.255 1.729 0.158
C 0.240 0.959 -0.099
C -0.231 -0.008 -0.878
C 0.637 -1.073 -1.481
O 1.988 -0.901 -1.180
C 0.160 -2.431 -1.009
O 0.916 -3.213 -0.487
H -0.923 0.803 2.427
H -1.274 2.518 2.798
H 0.409 2.006 2.497
H 1.289 1.080 0.135
H -1.295 -0.033 -1.092
H 0.482 -1.058 -2.570
H 2.284 -1.738 -0.796
H -0.904 -2.666 -1.164

17
C[S@](=O)/C=C/[C@@H](O)C=O conformer 2, 7.6 kJ/mol
C -0.004 -0.368 -3.146
S 1.182 0.367 -2.010
O 2.123 -0.703 -1.618
C 0.031 0.574 -0.672
C 0.212 -0.098 0.461
C -0.659 0.073 1.671
O -1.121 -1.160 2.140
C 0.127 0.786 2.756
O 0.285 0.292 3.845
H -0.380 -1.284 -2.697
H 0.534 -0.581 -4.066
H -0.810 0.339 -3.337
H -0.764 1.295 -0.827
H 1.033 -0.804 0.531
H -1.502 0.729 1.416
H -0.828 -1.226 3.059
H 0.543 1.770 2.495

17
C[S@](=O)/C=C/[C@@H](O)C=O conformer 3, 11.8 kJ/mol
C 2.297 1.969 -0.818
S 1.704 0.404 -1.471
O 1.251 0.679 -2.853
C 0.257 0.324 -0.450
C 0.066 -0.724 0.346
C -1.152 -0.890 1.213
O -1.978 0.232 1.197
C -1.921 -2.118 0.762
O -3.090 -2.048 0.474
H 3.185 2.230 -1.388
H 2.541 1.854 0.237
H 1.523 2.720 -0.964
H -0.463 1.128 -0.546
H 0.810 -1.513 0.393
H -0.811 -1.101 2.238
H -2.851 -0.081 0.921
H -1.365 -3.065 0.710

## C[S@](=O)/C=C\[C@H](O)C=O

conformer	shape	energy above the lowest (kJ/mol)
1	C1-S2-C4-C5 100°; C4-C5-C6-O7 -43°; C5-C6-O7-H16 75°; C5-C6-C8-O9 -30°; hydrogen bond O7-H···O3 1.76 Å	0.0
2	C1-S2-C4-C5 108°; C4-C5-C6-O7 69°; C5-C6-O7-H16 -71°; C5-C6-C8-O9 -31°; hydrogen bond O7-H···O3 1.87 Å	2.1
3	C1-S2-C4-C5 105°; C4-C5-C6-O7 -158°; C5-C6-O7-H16 -122°; C5-C6-C8-O9 119°; hydrogen bond O7-H···O9 2.00 Å	5.1

17
C[S@](=O)/C=C\[C@H](O)C=O conformer 1, 0.0 kJ/mol
C 1.483 -0.648 -2.058
S -0.155 0.090 -2.079
O 0.010 1.498 -1.612
C -0.851 -0.904 -0.783
C -1.022 -0.570 0.497
C -0.534 0.671 1.195
O 0.780 1.055 0.878
C -0.578 0.481 2.701
O -1.376 -0.221 3.268
H 2.060 -0.155 -2.837
H 1.392 -1.712 -2.272
H 1.919 -0.482 -1.076
H -1.236 -1.843 -1.164
H -1.567 -1.262 1.128
H -1.237 1.489 0.983
H 0.728 1.449 -0.011
H 0.185 1.063 3.242

17
C[S@](=O)/C=C\[C@H](O)C=O conformer 2, 2.1 kJ/mol
C 0.610 0.916 -2.167
S 0.868 1.441 -0.468
O 1.722 0.395 0.169
C -0.806 1.222 0.071
C -1.254 0.264 0.882
C -0.469 -0.898 1.456
O 0.501 -0.531 2.405
C 0.137 -1.776 0.367
O -0.361 -1.948 -0.718
H 1.575 0.992 -2.662
H -0.105 1.592 -2.634
H 0.245 -0.107 -2.163
H -1.455 2.021 -0.265
H -2.299 0.321 1.161
H -1.175 -1.540 1.988
H 1.198 -0.084 1.902
H 1.066 -2.281 0.677

17
C[S@](=O)/C=C\[C@H](O)C=O conformer 3, 5.1 kJ/mol
C 0.263 -1.047 2.614
S -0.614 0.309 1.822
O -1.657 -0.303 0.962
C 0.738 0.832 0.797
C 0.862 0.623 -0.515
C -0.039 -0.142 -1.453
O 0.694 -0.522 -2.586
C -1.211 0.735 -1.870
O -1.383 1.013 -3.032
H -0.434 -1.505 3.312
H 1.127 -0.654 3.147
H 0.565 -1.757 1.847
H 1.472 1.422 1.334
H 1.719 1.055 -1.018
H -0.463 -1.014 -0.952
H 0.233 -0.130 -3.341
H -1.872 1.083 -1.068

## C[S@](=O)/C=C\[C@@H](O)C=O

conformer	shape	energy above the lowest (kJ/mol)
1	C1-S2-C4-C5 129°; C4-C5-C6-O7 157°; C5-C6-O7-H16 121°; C5-C6-C8-O9 -118°; hydrogen bond O7-H···O9 2.01 Å	0.0
2	C1-S2-C4-C5 125°; C4-C5-C6-O7 -67°; C5-C6-O7-H16 70°; C5-C6-C8-O9 31°; hydrogen bond O7-H···O3 1.84 Å	3.0

17
C[S@](=O)/C=C\[C@@H](O)C=O conformer 1, 0.0 kJ/mol
C -1.988 -1.924 0.679
S -1.922 -0.241 0.050
O -1.365 -0.319 -1.323
C -0.644 0.310 1.143
C 0.473 0.939 0.771
C 0.968 1.277 -0.613
O 1.866 2.351 -0.530
C 1.664 0.069 -1.220
O 2.833 0.117 -1.519
H -1.011 -2.383 0.551
H -2.737 -2.443 0.086
H -2.285 -1.908 1.726
H -0.876 0.169 2.193
H 1.153 1.265 1.549
H 0.130 1.517 -1.270
H 2.699 2.025 -0.900
H 1.042 -0.821 -1.372

17
C[S@](=O)/C=C\[C@@H](O)C=O conformer 2, 3.0 kJ/mol
C 0.288 2.636 -0.517
S -0.626 1.133 -0.884
O -1.388 0.805 0.356
C 0.792 0.079 -0.986
C 0.988 -1.039 -0.287
C 0.089 -1.619 0.783
O 0.019 -0.845 1.955
C -1.305 -1.942 0.251
O -1.530 -2.277 -0.884
H -0.449 3.428 -0.414
H 0.963 2.857 -1.341
H 0.832 2.489 0.413
H 1.496 0.397 -1.747
H 1.894 -1.590 -0.507
H 0.513 -2.579 1.086
H -0.481 -0.052 1.704
H -2.095 -1.878 1.017